Isomers (computed, isolated molecules, 298.15 K)

C5H6N2O2S2 (±0.5 kcal/mol):

isomer: enthalpy above the lowest of these (kcal/mol)
CS(=O)(=O)c1ccc(S)nn1: 15.6
O=C(SCCO)c1cnns1: 4.8
CS(=O)(=O)c1ncc(S)cn1: 0.0

C14H27BN2O3 (±0.9 kcal/mol):

CN(C)[C@@]12C[C@]3(B(O)OCO)CCC[C@@H]3C[C@@H]1CCN2: 34.2
NC[C@@H]1C[C@H](B(O)O)CC[C@@H]1C(=O)NC1CCCCC1: 0.0

C12H13NO (±0.2 kcal/mol):

N#CC[C@@H](O)/C=C\Cc1ccccc1: 1.7
N#CC[C@@H](O)/C=C/Cc1ccccc1: 0.0